**Vibrations (computed, isolated molecules, harmonic)**

N#CCC(=C=O)C(=O)O, C5H3NO3:

Vibrational wavenumbers, cm⁻¹: 29, 84, 100, 145, 234, 276, 340, 431, 511, 534, 545, 588, 681, 748, 786, 902, 936, 1121, 1209, 1262, 1343, 1390, 1430, 1458, 1800, 2207, 2301, 3077, 3129, 3785
Zero-point energy: 199.7 kJ/mol
Entropy at 298.15 K (vibrations below 60 cm^-1 counted as 60): 389.2 J/(mol K)
Rotational constants (GHz): 2.038, 1.368, 0.921

N#CCC(=C=O)C1CC1, C7H7NO:

Vibrational wavenumbers, cm⁻¹: 47, 72, 106, 129, 219, 232, 353, 395, 422, 514, 553, 663, 730, 796, 842, 889, 931, 932, 957, 1061, 1085, 1091, 1134, 1195, 1201, 1230, 1248, 1334, 1395, 1435, 1468, 1474, 1513, 2186, 2296, 3053, 3108, 3141, 3150, 3156, 3238, 3252
Zero-point energy: 324.4 kJ/mol
Entropy at 298.15 K (vibrations below 60 cm^-1 counted as 60): 395.0 J/(mol K)
Rotational constants (GHz): 1.988, 1.405, 0.940

N#CCC(=C=O)CC(=O)O, C6H5NO3:

Vibrational wavenumbers, cm⁻¹: 36, 44, 64, 117, 167, 181, 300, 336, 358, 420, 509, 514, 559, 643, 653, 688, 806, 889, 932, 941, 958, 1160, 1207, 1229, 1258, 1308, 1326, 1408, 1450, 1466, 1476, 1819, 2198, 2295, 3040, 3069, 3109, 3121, 3771
Zero-point energy: 274.1 kJ/mol
Entropy at 298.15 K (vibrations below 60 cm^-1 counted as 60): 420.5 J/(mol K)
Rotational constants (GHz): 1.383, 1.055, 0.705

N#CCC(=C=O)CC=O, C6H5NO2:

Vibrational wavenumbers, cm⁻¹: 38, 62, 117, 142, 184, 187, 308, 335, 358, 510, 540, 649, 685, 739, 801, 910, 935, 964, 1037, 1210, 1227, 1255, 1317, 1346, 1413, 1437, 1463, 1475, 1784, 2196, 2294, 2942, 3012, 3068, 3077, 3120
Zero-point energy: 258.0 kJ/mol
Entropy at 298.15 K (vibrations below 60 cm^-1 counted as 60): 401.1 J/(mol K)
Rotational constants (GHz): 1.659, 1.431, 0.905

N#CCC(=C=O)CCF, C6H6FNO:

Vibrational wavenumbers, cm⁻¹: 34, 55, 110, 132, 175, 222, 286, 356, 358, 483, 511, 588, 673, 742, 864, 915, 936, 988, 1062, 1105, 1217, 1222, 1260, 1282, 1333, 1376, 1425, 1450, 1472, 1472, 1518, 2190, 2296, 3042, 3061, 3073, 3096, 3121, 3122
Zero-point energy: 290.8 kJ/mol
Entropy at 298.15 K (vibrations below 60 cm^-1 counted as 60): 403.7 J/(mol K)
Rotational constants (GHz): 1.548, 1.406, 0.849

N#CCC(=C=O)CCl, C5H4ClNO:

Vibrational wavenumbers, cm⁻¹: 41, 72, 119, 170, 184, 316, 353, 393, 516, 562, 667, 715, 790, 915, 936, 943, 1177, 1226, 1262, 1294, 1329, 1448, 1469, 1491, 2197, 2297, 3059, 3090, 3118, 3162
Zero-point energy: 211.2 kJ/mol
Entropy at 298.15 K (vibrations below 60 cm^-1 counted as 60): 387.0 J/(mol K)
Rotational constants (GHz): 1.563, 1.431, 0.826